**Vibrations, calculated (isolated molecules, harmonic)**

NC(=O)[C@H]1SCC[C@H](F)[C@@H]1N, C6H11FN2OS

Vibrational wavenumbers, cm⁻¹: 60, 81, 121, 192, 212, 252, 279, 280, 338, 374, 387, 396, 427, 465, 522, 572, 606, 681, 693, 712, 833, 842, 866, 891, 938, 945, 989, 1049, 1078, 1106, 1127, 1133, 1178, 1200, 1216, 1240, 1259, 1324, 1356, 1370, 1384, 1393, 1404, 1425, 1471, 1476, 1628, 1651, 1763, 3046, 3046, 3065, 3071, 3094, 3098, 3124, 3512, 3588, 3606, 3722
Zero-point energy: 473.5 kJ/mol
Entropy at 298.15 K (vibrations below 60 cm^-1 counted as 60): 428.6 J/(mol K)
Rotational constants (GHz): 1.373, 0.853, 0.605

NC(=O)[C@H]1SCC[C@@H](F)[C@H]1N, C6H11FN2OS

Vibrational wavenumbers, cm⁻¹: 42, 120, 130, 169, 211, 268, 281, 314, 329, 343, 366, 394, 456, 497, 588, 618, 635, 692, 700, 774, 806, 837, 863, 920, 964, 969, 1017, 1038, 1072, 1097, 1142, 1162, 1184, 1198, 1228, 1254, 1291, 1319, 1339, 1360, 1381, 1391, 1409, 1433, 1474, 1497, 1624, 1643, 1762, 3038, 3045, 3048, 3052, 3074, 3102, 3117, 3479, 3492, 3584, 3694
Zero-point energy: 474.5 kJ/mol
Entropy at 298.15 K (vibrations below 60 cm^-1 counted as 60): 423.7 J/(mol K)
Rotational constants (GHz): 1.448, 0.758, 0.600